## Torsional energies (calculated, gas phase, the rest relaxed at each angle, atoms numbered as in the SMILES, hydrogens last, machine-learned potential, ±0.4 kJ/mol)

### C=C=CCC(C)(C)C

| C2-C3-C4-C5 angle (degrees) | relative energy (kJ/mol) |
| --- | --- |
| -150 | 4.7 |
| -120 | 0.1 |
| -90 | 1.6 |
| -60 | 9.7 |
| -30 | 10.5 |
| 0 | 7.9 |
| 30 | 10.5 |
| 60 | 9.7 |
| 90 | 1.6 |
| 120 | 0.1 |
| 150 | 4.7 |
| 180 | 9.0 |

### CS(=O)(=O)C#CCc1ccc(N)cc1

| C6-C7-C8-C9 angle (degrees) | relative energy (kJ/mol) |
| --- | --- |
| -150 | 1.0 |
| -120 | 0.1 |
| -90 | 0.0 |
| -60 | 0.1 |
| -30 | 1.1 |
| 0 | 1.9 |
| 30 | 1.1 |
| 60 | 0.1 |
| 90 | 0.0 |
| 120 | 0.1 |
| 150 | 1.0 |
| 180 | 1.9 |